**Calculated electron affinities of radicals (isolated molecules, 298.15 K, machine-learned potential, ±0.6 kcal/mol)**

| radical | anion | electron affinity (kcal/mol) |
| --- | --- | --- |
| [CH2]S(=O)(=O)CC=Cc1cccc(C=O)c1 | [CH2-]S(=O)(=O)CC=Cc1cccc(C=O)c1 | 59.7 |
| CS(=O)(=O)[CH]C=Cc1cccc(C=O)c1 | CS(=O)(=O)[CH-]C=Cc1cccc(C=O)c1 | 57.8 |